Computed conformers (isolated molecules, atoms numbered as in the SMILES, hydrogens last, ±0.1 kcal/mol)

NC(=O)COCOCc1ccc(C(F)(F)F)cc1:

conformer: shape, relative energy (kcal/mol)
1: H19-N1-C2-O3 3°; N1-C2-C4-O5 -1°; C2-C4-O5-C6 175°; C4-O5-C6-O7 65°; O5-C6-O7-C8 63°, 0.00
2: H19-N1-C2-O3 -170°; N1-C2-C4-O5 9°; C2-C4-O5-C6 90°; C4-O5-C6-O7 70°; O5-C6-O7-C8 66°, 0.51
3: H19-N1-C2-O3 169°; N1-C2-C4-O5 -8°; C2-C4-O5-C6 -92°; C4-O5-C6-O7 -69°; O5-C6-O7-C8 -61°, 0.90
4: H19-N1-C2-O3 6°; N1-C2-C4-O5 -12°; C2-C4-O5-C6 -86°; C4-O5-C6-O7 -70°; O5-C6-O7-C8 -69°, 1.06
5: H19-N1-C2-O3 -179°; N1-C2-C4-O5 -5°; C2-C4-O5-C6 169°; C4-O5-C6-O7 -171°; O5-C6-O7-C8 69°, 1.34

COCc1cc(CC#N)[nH]n1:

1: C1-O2-C3-C4 -68°; O2-C3-C4-C5 -60°; C5-C6-C7-C8 -179°, 0.00
2: C1-O2-C3-C4 68°; O2-C3-C4-C5 58°; C5-C6-C7-C8 -171°, 0.01
3: C1-O2-C3-C4 -69°; O2-C3-C4-C5 -49°; C5-C6-C7-C8 179°, 0.03
4: C1-O2-C3-C4 -178°; O2-C3-C4-C5 36°; C5-C6-C7-C8 177°, 0.59
5: C1-O2-C3-C4 179°; O2-C3-C4-C5 10°; C5-C6-C7-C8 178°, 0.71

C[Si](C)(C)NC(=S)NOc1ccccc1:

1: C1-Si2-N5-C6 -180°; Si2-N5-C6-S7 -1°; N5-C6-N8-O9 23°; C6-N8-O9-C10 -114°; N8-O9-C10-C11 7°, 0.00
2: C1-Si2-N5-C6 180°; Si2-N5-C6-S7 -3°; N5-C6-N8-O9 22°; C6-N8-O9-C10 -111°; N8-O9-C10-C11 8°, 0.01
3: C1-Si2-N5-C6 -63°; Si2-N5-C6-S7 0°; N5-C6-N8-O9 23°; C6-N8-O9-C10 -115°; N8-O9-C10-C11 -176°, 0.02
4: C1-Si2-N5-C6 -177°; Si2-N5-C6-S7 -3°; N5-C6-N8-O9 -22°; C6-N8-O9-C10 -77°; N8-O9-C10-C11 3°, 0.43
5: C1-Si2-N5-C6 -87°; Si2-N5-C6-S7 -163°; N5-C6-N8-O9 33°; C6-N8-O9-C10 -156°; N8-O9-C10-C11 -166°, 4.52

c1cc(CC[C@H]2CCCCNC2)cnn1:

1: C2-C3-C4-C5 -91°; C3-C4-C5-C6 172°; C4-C5-C6-C7 59°, 0.00
2: C2-C3-C4-C5 -82°; C3-C4-C5-C6 -65°; C4-C5-C6-C7 162°, 0.24
3: C2-C3-C4-C5 -125°; C3-C4-C5-C6 68°; C4-C5-C6-C7 159°, 0.47
4: C2-C3-C4-C5 -87°; C3-C4-C5-C6 -178°; C4-C5-C6-C7 162°, 0.67
5: C2-C3-C4-C5 -87°; C3-C4-C5-C6 179°; C4-C5-C6-C7 -69°, 0.83

C=C[C@H](N/C=C/O)C(C)(C)C:

1: C1-C2-C3-N4 -108°; C2-C3-N4-C5 72°; C3-N4-C5-C6 -122°; C5-C6-O7-H19 0°; C2-C3-C8-C9 -52°, 0.00
2: C1-C2-C3-N4 -122°; C2-C3-N4-C5 70°; C3-N4-C5-C6 11°; C5-C6-O7-H19 -3°; C2-C3-C8-C9 -172°, 0.44
3: C1-C2-C3-N4 -111°; C2-C3-N4-C5 71°; C3-N4-C5-C6 -131°; C5-C6-O7-H19 146°; C2-C3-C8-C9 -171°, 1.00

C=C[C@H](N/C=C\O)C(C)(C)C:

1: C1-C2-C3-N4 -112°; C2-C3-N4-C5 67°; C3-N4-C5-C6 119°; C5-C6-O7-H19 0°; C2-C3-C8-C9 -175°, 0.00
2: C1-C2-C3-N4 13°; C2-C3-N4-C5 70°; C3-N4-C5-C6 125°; C5-C6-O7-H19 -2°; C2-C3-C8-C9 -51°, 0.54
3: C1-C2-C3-N4 -116°; C2-C3-N4-C5 69°; C3-N4-C5-C6 -143°; C5-C6-O7-H19 165°; C2-C3-C8-C9 -54°, 1.48
4: C1-C2-C3-N4 9°; C2-C3-N4-C5 126°; C3-N4-C5-C6 -71°; C5-C6-O7-H19 -8°; C2-C3-C8-C9 -174°, 2.27